Conformers of C=CC[C@@H](C=C)N/C=C/c1ccc(C#N)cc1, computed (gas phase, atoms numbered as in the SMILES, hydrogens last, from a machine-learned potential, ±0.1 kcal/mol):

conformer: shape | ΔE (kcal/mol)
1: C1-C2-C3-C4 -107°; C2-C3-C4-C5 -62°; C3-C4-C5-C6 134°; C3-C4-N7-C8 72°; C4-N7-C8-C9 13° | 0.00
2: C1-C2-C3-C4 -112°; C2-C3-C4-C5 -63°; C3-C4-C5-C6 -114°; C3-C4-N7-C8 177°; C4-N7-C8-C9 159° | 0.73
3: C1-C2-C3-C4 118°; C2-C3-C4-C5 -61°; C3-C4-C5-C6 142°; C3-C4-N7-C8 72°; C4-N7-C8-C9 10° | 1.17
4: C1-C2-C3-C4 -105°; C2-C3-C4-C5 -67°; C3-C4-C5-C6 -15°; C3-C4-N7-C8 71°; C4-N7-C8-C9 -147° | 1.26
5: C1-C2-C3-C4 -121°; C2-C3-C4-C5 172°; C3-C4-C5-C6 -122°; C3-C4-N7-C8 165°; C4-N7-C8-C9 149° | 1.55